## Bond dissociation enthalpies, calculated (isolated molecules, 298.15 K, machine-learned potential, ±1.9 kJ/mol)

### C=CC1CN=NN1

bond	radicals formed	bond dissociation enthalpy (kJ/mol)
C-C	[CH]=C + [CH]1CN=NN1	386.5
C-H	[CH]=CC1CN=NN1 + [H]	465.8
C-H	C=[C]C1CN=NN1 + [H]	456.2
C-H	C=C[C]1CN=NN1 + [H]	326.6
C-H	C=CC1[CH]N=NN1 + [H]	349.6
N-H	C=CC1CN=N[N]1 + [H]	394.0

### CC#CC1CN=NN1

bond	radicals formed	bond dissociation enthalpy (kJ/mol)
C-C	[CH3] + [C]#CC1CN=NN1	528.2
C-C	[C]#CC + [CH]1CN=NN1	478.8
C-H	[CH2]C#CC1CN=NN1 + [H]	381.9
C-H	CC#C[C]1CN=NN1 + [H]	338.8
C-H	CC#CC1[CH]N=NN1 + [H]	355.1
N-H	CC#CC1CN=N[N]1 + [H]	396.1

### CC#CN1CCN=N1

bond	radicals formed	bond dissociation enthalpy (kJ/mol)
C-C	[CH3] + [C]#CN1CCN=N1	462.0
C-N	[C]#CC + C1CN=N[N]1	445.2
C-H	[CH2]C#CN1CCN=N1 + [H]	373.3
C-H	CC#CN1[CH]CN=N1 + [H]	381.8
C-H	CC#CN1C[CH]N=N1 + [H]	342.6